# Calculated isomers (gas phase, 298.15 K)

## C10H12FN7O4 (±0.04 eV)

isomer,enthalpy above the lowest of these (eV)
C=C[C@@H](O)[C@](CC(=O)c1nonc1N)(OC)n1nnnc1F,2.597
CO[C@@H]1C[C@@H](F)N[C@]1(OC(=O)n1cnnn1)[C@@H](C=O)NC#N,0.000

## C3H3BrS (±0.011 eV)

isomer,enthalpy above the lowest of these (eV)
S[C@@H]1C=C1Br,0.842
SC=C=CBr,0.000

## C9H11NS (±0.009 eV)

isomer,enthalpy above the lowest of these (eV)
S/C=N\CCc1ccccc1,0.021
S/C=N/CCc1ccccc1,0.000

## C11H20BN3O4S (±0.013 eV)

isomer,enthalpy above the lowest of these (eV)
C=C[C@@H]1N[C@@H](B(O)O)C[C@@]23CCN[C@@H](S(N)(=O)=O)[C@@H]2[C@@H]13,0.063
C=C[C@@H]1N[C@@H](B(O)O)C[C@@]23CCN[C@H](S(N)(=O)=O)[C@@H]2[C@@H]13,0.000